# Effects of one substituent, calculated (gas phase, 298.15 K, ±2 kJ/mol)

## Bond dissociation enthalpy

substituent        molecule                     product                              bond dissociation enthalpy (kJ/mol)
tert-butyl         CC(C)(C)COC=O                CC(C)(C)C[O] + [CH]=O                415.8
methyl             CCOC=O                       CC[O] + [CH]=O                       419.3
2-oxopropyl        CC(=O)CCOC=O                 CC(=O)CC[O] + [CH]=O                 419.3
bromo              O=COCBr                      [CH]=O + [O]CBr                      393.0
4-cyanophenyl      N#Cc1ccc(COC=O)cc1           N#Cc1ccc(C[O])cc1 + [CH]=O           416.3
fluoromethyl       O=COCCF                      [CH]=O + [O]CCF                      419.1
2-hydroxyethyl     O=COCCCO                     [CH]=O + [O]CCCO                     426.7
methoxycarbonyl    COC(=O)COC=O                 COC(=O)C[O] + [CH]=O                 423.7
dimethylphosphino  CP(C)COC=O                   CP(C)C[O] + [CH]=O                   384.4
4-nitrophenyl      O=COCc1ccc([N+](=O)[O-])cc1  [CH]=O + [O]Cc1ccc([N+](=O)[O-])cc1  416.2
cyclobutyl         O=COCC1CCC1                  [CH]=O + [O]CC1CCC1                  416.5
methoxy            COCOC=O                      COC[O] + [CH]=O                      401.8

substituent                molecule                         product                                  bond dissociation enthalpy (kJ/mol)
aminomethyl                CCC(CCN)OC(C)=O                  CC[C](CCN)OC(C)=O + [H]                  416.4
4-pyridyl                  CCC(Cc1ccncc1)OC(C)=O            CC[C](Cc1ccncc1)OC(C)=O + [H]            416.1
H                          CCC(C)OC(C)=O                    CC[C](C)OC(C)=O + [H]                    416.8
methoxy                    CCC(COC)OC(C)=O                  CC[C](COC)OC(C)=O + [H]                  417.9
propargyl                  C#CCCC(CC)OC(C)=O                C#CCC[C](CC)OC(C)=O + [H]                418.0
4-(trifluoromethyl)phenyl  CCC(Cc1ccc(C(F)(F)F)cc1)OC(C)=O  CC[C](Cc1ccc(C(F)(F)F)cc1)OC(C)=O + [H]  415.6
hydroxymethyl              CCC(CCO)OC(C)=O                  CC[C](CCO)OC(C)=O + [H]                  418.1
vinyl                      C=CCC(CC)OC(C)=O                 C=CC[C](CC)OC(C)=O + [H]                 417.5

## Exchange of bromine for amino with N

substituent     molecule                    product                         reaction enthalpy (kJ/mol)
isopropenyl     C=C(C)C(Br)CS(C)(=O)=O      C=C(C)C(N)CS(C)(=O)=O + Br      11.6
methylsulfonyl  CS(=O)(=O)CC(Br)S(C)(=O)=O  CS(=O)(=O)CC(N)S(C)(=O)=O + Br  -13.5
difluoromethyl  CS(=O)(=O)CC(Br)C(F)F       CS(=O)(=O)CC(N)C(F)F + Br       -3.1
chloro          CS(=O)(=O)CC(Cl)Br          CS(=O)(=O)CC(N)Cl + Br          -25.0
chloromethyl    CS(=O)(=O)CC(Br)CCl         CS(=O)(=O)CC(N)CCl + Br         3.1
acetamido       CC(=O)NC(Br)CS(C)(=O)=O     CC(=O)NC(N)CS(C)(=O)=O + Br     3.2
H               CS(=O)(=O)CCBr              CS(=O)(=O)CCN + Br              12.5